Computed positions (Å) and forces (eV/Å, ±0.009), distorted molecules. Atoms in the order of the SMILES, hydrogens last

## S/C=C\C=N/c1ccc(Cl)cc1

Energy above the relaxed shape: 0.385 eV

{"atoms": ["S", "C", "C", "C", "N", "C", "C", "C", "C", "Cl", "C", "C", "H", "H", "H", "H", "H", "H", "H", "H"],
 "positions": [[-4.169, 0.229, 1.855], [-2.924, -0.766, 1.13], [-1.679, -0.363, 0.887], [-1.143, 0.949, 1.292], [-0.019, 1.463, 0.935], [0.846, 0.791, 0.053], [0.445, 0.548, -1.296], [1.343, -0.016, -2.188], [2.652, -0.425, -1.742], [3.736, -1.229, -2.804], [2.986, -0.217, -0.391], [2.152, 0.386, 0.462], [-5.035, -0.734, 2.05], [-3.251, -1.749, 0.875], [-0.994, -1.068, 0.347], [-1.769, 1.522, 1.913], [-0.458, 0.903, -1.63], [1.047, -0.208, -3.19], [3.967, -0.567, -0.055], [2.382, 0.623, 1.5]],
 "forces": [[0.438, 0.702, -0.03], [-0.584, 0.18, 0.372], [1.647, -0.297, -0.606], [0.728, -1.148, -1.499], [0.051, -0.092, 0.485], [0.149, -0.736, -1.159], [2.765, -0.16, 1.821], [1.886, -0.745, 0.98], [-2.247, 0.722, 0.433], [0.052, 0.031, -0.077], [2.221, -1.403, -1.878], [-3.067, 1.838, 1.576], [-0.42, -0.553, 0.083], [-0.038, -0.457, -0.243], [-0.724, 0.788, 0.656], [-0.626, 0.849, 0.852], [-2.099, 0.606, -0.658], [-0.08, -0.046, -0.708], [-0.353, 0.206, -0.109], [0.304, -0.289, -0.291]]}

## O=[N+]([O-])C[C@@H](O)COP(=O)(O)O

Energy above the relaxed shape: 0.499 eV

{"atoms": ["O", "N", "O", "C", "C", "O", "C", "O", "P", "O", "O", "O", "H", "H", "H", "H", "H", "H", "H", "H"],
 "positions": [[-2.796, 2.743, 1.153], [-2.371, 1.599, 1.048], [-3.032, 0.598, 1.4], [-1.106, 1.375, 0.409], [-0.294, 0.286, 1.037], [-0.925, -1.011, 0.773], [1.08, 0.174, 0.478], [1.038, 0.135, -0.908], [1.369, -1.215, -1.771], [1.026, -1.055, -3.153], [0.645, -2.326, -0.94], [2.878, -1.501, -1.495], [-0.53, 2.311, 0.461], [-1.319, 1.155, -0.66], [-0.243, 0.445, 2.105], [-1.902, -0.913, 1.038], [1.597, -0.689, 0.896], [1.62, 1.038, 0.706], [-0.096, -2.045, -0.401], [3.418, -1.322, -2.184]],
 "forces": [[0.521, -0.539, -0.059], [-2.437, 0.019, 0.875], [0.676, 0.643, -0.191], [1.69, 0.76, -1.579], [-1.386, -2.027, -0.093], [-1.586, 0.886, 0.922], [0.041, -0.669, 0.127], [0.109, -0.958, -2.145], [-1.178, 0.894, 1.756], [-0.164, 0.232, -1.021], [1.135, -0.517, -0.64], [-2.094, -1.166, 3.702], [-0.448, -0.19, -0.07], [0.158, 0.06, 0.694], [0.078, 0.002, 0.439], [2.022, -0.093, -0.553], [-0.115, -0.048, 0.132], [0.973, 1.384, 0.725], [-0.548, 0.463, 0.407], [2.55, 0.864, -3.429]]}